Distorted molecules: calculated forces (eV/Å, ±0.009) and positions (Å); atoms in the order of the SMILES, hydrogens last

CC[C@@H](C)Cc1ccccc1

Energy above the relaxed shape: 0.687 eV

Forces:
C1 0.274 -0.940 0.005
C2 0.293 1.272 -0.889
C3 -0.253 -0.549 1.065
C4 0.797 -2.124 1.439
C5 0.582 0.157 -0.526
C6 -1.732 0.316 0.534
C7 2.460 -0.704 0.678
C8 -2.008 1.603 -3.344
C9 3.624 -1.955 4.055
C10 -5.635 -0.442 1.117
C11 2.422 -0.156 -0.205
H12 -0.279 0.227 -0.096
H13 0.033 0.113 -0.259
H14 -0.260 0.220 0.319
H15 -0.305 -0.284 0.278
H16 -0.051 -0.176 0.138
H17 -0.175 0.096 -0.124
H18 0.439 0.269 -0.626
H19 -0.906 0.929 -1.127
H20 0.155 0.651 -0.022
H21 -0.006 0.029 0.030
H22 -0.199 -0.038 0.300
H23 -0.028 0.227 -0.279
H24 1.588 -0.102 -0.187
H25 -0.955 0.649 -1.251
H26 1.223 0.666 -1.286
H27 -1.094 0.043 0.263

Positions:
C1 -2.804 -0.321 -2.463
C2 -1.878 0.643 -1.767
C3 -0.863 0.028 -0.849
C4 0.053 -0.925 -1.560
C5 -0.080 1.101 -0.096
C6 0.808 0.546 0.989
C7 2.159 0.496 0.865
C8 3.004 -0.044 1.900
C9 2.385 -0.492 2.986
C10 1.078 -0.399 3.190
C11 0.217 0.104 2.194
H12 -3.533 0.183 -3.076
H13 -3.327 -0.942 -1.721
H14 -2.242 -0.996 -3.131
H15 -1.307 1.218 -2.534
H16 -2.452 1.413 -1.243
H17 -1.378 -0.563 -0.075
H18 0.613 -0.434 -2.326
H19 0.786 -1.408 -0.811
H20 -0.481 -1.803 -1.974
H21 -0.778 1.823 0.329
H22 0.543 1.636 -0.836
H23 2.643 0.816 -0.040
H24 4.033 -0.080 1.767
H25 3.024 -0.941 3.826
H26 0.546 -0.806 4.120
H27 -0.827 0.141 2.315

Bond to hydrogen, length, relaxed length, force on H away from its neighbour:
C1–H12 1.078 1.088 0.350
C1–H13 1.100 1.091 -0.254
C1–H14 1.103 1.089 -0.460
C2–H15 1.116 1.094 -0.494
C2–H16 1.094 1.091 -0.031
C3–H17 1.102 1.096 -0.057
C4–H18 1.068 1.093 0.803
C4–H19 1.154 1.089 -1.696
C4–H20 1.108 1.088 -0.582
C5–H21 1.090 1.093 0.035
C5–H22 1.105 1.094 -0.331
C7–H23 1.075 1.082 0.290
C8–H24 1.038 1.082 1.601
C9–H25 1.147 1.081 -1.702
C10–H26 1.146 1.082 -1.848
C11–H27 1.052 1.082 1.118

CS(=O)(=O)CC(=O)NC[N+](=O)[O-]

Energy above the relaxed shape: 0.374 eV

Forces:
C1 -1.767 -0.456 0.215
S2 0.749 -1.160 -2.855
O3 0.260 1.138 0.123
O4 -0.214 -0.269 1.995
C5 0.170 1.882 0.580
C6 -1.663 -2.352 0.671
O7 0.691 0.778 0.411
N8 0.194 1.679 -2.829
C9 -1.589 -1.306 2.206
N10 -1.150 -0.276 -0.269
O11 0.292 0.593 0.131
O12 1.053 -0.147 -0.199
H13 0.087 0.041 0.415
H14 0.982 0.120 0.227
H15 0.209 0.413 -0.284
H16 0.243 -0.821 -0.758
H17 -0.128 -0.043 0.261
H18 0.826 0.153 1.137
H19 0.526 0.046 0.097
H20 0.230 -0.015 -1.276

Positions:
C1 2.218 0.095 -0.860
S2 1.517 1.512 -0.019
O3 2.261 2.619 -0.494
O4 1.376 1.241 1.355
C5 -0.111 1.638 -0.732
C6 -1.008 0.496 -0.508
O7 -1.648 -0.053 -1.395
N8 -1.147 0.031 0.825
C9 -1.860 -1.117 1.026
N10 -1.098 -2.402 0.689
O11 -1.714 -3.456 0.809
O12 0.025 -2.274 0.277
H13 2.220 0.270 -1.942
H14 3.185 -0.066 -0.455
H15 1.606 -0.788 -0.595
H16 -0.496 2.545 -0.173
H17 0.001 1.858 -1.796
H18 -0.430 0.329 1.428
H19 -2.792 -1.174 0.447
H20 -2.108 -1.228 2.124

Bond to hydrogen, length, relaxed length, force on H away from its neighbour:
C1–H13 1.096 1.086 -0.403
C1–H14 1.061 1.087 0.964
C1–H15 1.107 1.088 -0.513
C5–H16 1.133 1.091 -1.114
C5–H17 1.092 1.086 -0.276
N8–H18 0.983 1.010 1.346
C9–H19 1.099 1.084 -0.500
C9–H20 1.131 1.085 -1.288

C=CC[C@H]1CC[C@H](CC(=O)O)CC1

Energy above the relaxed shape: 5.701 eV

Forces:
C1 -1.469 3.334 -11.955
C2 5.336 -0.268 0.969
C3 -3.564 -0.987 1.335
C4 1.772 -1.563 2.711
C5 1.573 1.779 -1.373
C6 -3.762 7.060 0.115
C7 0.129 -2.143 4.106
C8 1.130 -1.856 -1.545
C9 15.427 -4.136 3.246
O10 -11.417 4.600 -3.628
O11 -7.345 1.579 -0.122
C12 3.770 0.826 1.017
C13 -2.926 -2.622 -1.663
H14 -1.408 0.357 1.987
H15 0.896 -2.650 6.607
H16 -0.471 -1.110 2.192
H17 0.110 0.758 -2.068
H18 -0.024 0.051 0.008
H19 0.048 -0.087 -0.740
H20 -0.107 0.609 -1.359
H21 -1.361 -0.622 1.041
H22 1.851 -6.612 0.440
H23 0.673 0.487 0.141
H24 -0.761 0.985 -2.999
H25 -0.894 1.118 0.016
H26 -0.447 -0.380 2.196
H27 4.517 -1.009 -0.467
H28 -0.776 0.671 -0.032
H29 -0.257 -0.094 -0.569
H30 -0.861 2.749 -0.212
H31 0.620 -0.825 0.603

Positions:
C1 4.250 1.773 0.429
C2 3.048 2.141 -0.230
C3 1.857 2.064 0.544
C4 0.726 1.186 -0.181
C5 1.194 -0.363 -0.175
C6 0.218 -1.270 -0.915
C7 -1.188 -1.105 -0.226
C8 -2.259 -2.036 -0.834
C9 -3.701 -2.140 -0.099
O10 -4.529 -1.642 -0.599
O11 -3.393 -2.705 1.167
C12 -1.729 0.302 -0.042
C13 -0.494 1.241 0.657
H14 5.122 1.730 -0.377
H15 4.518 1.406 1.257
H16 3.138 2.592 -1.304
H17 1.990 1.616 1.621
H18 1.404 3.050 0.691
H19 0.532 1.591 -1.154
H20 1.331 -0.726 0.897
H21 2.214 -0.308 -0.719
H22 0.480 -2.184 -0.896
H23 0.011 -1.047 -1.975
H24 -0.959 -1.533 0.961
H25 -1.756 -3.066 -0.841
H26 -2.344 -1.762 -1.978
H27 -4.486 -2.557 1.526
H28 -1.849 0.662 -1.056
H29 -2.566 0.364 0.651
H30 -0.926 2.165 0.738
H31 -0.408 0.958 1.683

Bond to hydrogen, length, relaxed length, force on H away from its neighbour:
C1–H14 1.188 1.081 -2.394
C1–H15 0.945 1.082 7.076
C2–H16 1.168 1.085 -2.480
C3–H17 1.174 1.094 -2.174
C3–H18 1.095 1.094 0.057
C4–H19 1.072 1.098 0.630
C5–H20 1.140 1.096 -1.485
C5–H21 1.157 1.091 -1.718
C6–H22 0.951 1.093 6.873
C6–H23 1.103 1.096 -0.163
C7–H24 1.282 1.094 -3.240
C8–H25 1.146 1.092 -1.397
C8–H26 1.179 1.089 -2.186
O11–H27 1.160 0.965 -4.530
C12–H28 1.083 1.096 0.339
C12–H29 1.088 1.092 -0.170
C13–H30 1.023 1.092 2.829
C13–H31 1.068 1.097 0.848

C=C(/C=C\COC)CF

Energy above the relaxed shape: 0.409 eV

Forces:
C1 1.862 1.100 -0.347
C2 1.822 -1.000 -0.527
C3 -1.313 2.559 -1.410
C4 -0.294 -0.403 0.121
C5 1.675 0.387 -0.829
O6 0.496 -0.777 0.257
C7 1.368 2.876 -0.552
C8 -2.645 0.608 1.562
F9 0.394 0.352 -0.256
H10 -1.029 0.049 0.230
H11 -0.728 -0.869 0.170
H12 0.876 -1.558 0.892
H13 -0.278 -0.253 -0.025
H14 -0.356 -0.426 0.301
H15 -0.609 0.256 0.603
H16 -0.715 -0.928 -0.618
H17 -0.602 -1.358 1.009
H18 -0.415 -0.088 0.142
H19 0.206 -0.343 -0.726
H20 0.282 -0.187 0.003

Positions:
C1 -1.045 -1.692 -0.794
C2 -1.611 -0.477 -0.709
C3 -0.889 0.759 -0.984
C4 0.346 1.141 -0.646
C5 1.258 0.300 0.148
O6 2.022 1.192 0.947
C7 3.011 0.442 1.662
C8 -3.001 -0.319 -0.381
F9 -3.666 -1.536 -0.181
H10 0.027 -1.770 -1.087
H11 -1.545 -2.585 -0.564
H12 -1.495 1.580 -1.541
H13 0.749 2.117 -0.915
H14 0.753 -0.429 0.754
H15 1.971 -0.240 -0.547
H16 3.586 1.199 2.279
H17 2.545 -0.243 2.295
H18 3.742 -0.022 0.979
H19 -3.130 0.243 0.581
H20 -3.573 0.241 -1.135

Bond to hydrogen, length, relaxed length, force on H away from its neighbour:
C1–H10 1.114 1.080 -1.054
C1–H11 1.049 1.080 1.124
C3–H12 1.163 1.085 -1.984
C4–H13 1.090 1.083 -0.323
C5–H14 1.074 1.096 0.626
C5–H15 1.133 1.100 -0.875
C7–H16 1.133 1.087 -1.319
C7–H17 1.043 1.094 1.774
C7–H18 1.103 1.096 -0.326
C8–H19 1.122 1.092 -0.818
C8–H20 1.100 1.092 -0.244